Computed conformers (isolated molecules, atoms numbered as in the SMILES, hydrogens last, machine-learned potential, ±0.004 eV)

COC(=O)CCC(=O)c1ccc(F)cc1:

| conformer | shape | energy above the lowest (eV) |
| --- | --- | --- |
| 1 | C1-O2-C3-O4 -2°; O2-C3-C5-C6 -162°; C3-C5-C6-C7 67°; C5-C6-C7-O8 6°; C6-C7-C9-C10 -1° | 0.000 |
| 2 | C1-O2-C3-O4 0°; O2-C3-C5-C6 -179°; C3-C5-C6-C7 180°; C5-C6-C7-O8 0°; C6-C7-C9-C10 0° | 0.028 |
| 3 | C1-O2-C3-O4 0°; O2-C3-C5-C6 177°; C3-C5-C6-C7 -68°; C5-C6-C7-O8 -42°; C6-C7-C9-C10 154° | 0.044 |
| 4 | C1-O2-C3-O4 3°; O2-C3-C5-C6 26°; C3-C5-C6-C7 61°; C5-C6-C7-O8 2°; C6-C7-C9-C10 -180° | 0.057 |

O=C(O)CC1=CCCS1(=O)=O:

| conformer | shape | energy above the lowest (eV) |
| --- | --- | --- |
| 1 | O1-C2-O3-H12 0°; O1-C2-C4-C5 -3°; C2-C4-C5-C6 -7° | 0.000 |
| 2 | O1-C2-O3-H12 178°; O1-C2-C4-C5 -124°; C2-C4-C5-C6 88°; hydrogen bond O3-H···O11 1.83 Å | 0.026 |
| 3 | O1-C2-O3-H12 -1°; O1-C2-C4-C5 33°; C2-C4-C5-C6 -95° | 0.051 |
| 4 | O1-C2-O3-H12 3°; O1-C2-C4-C5 -142°; C2-C4-C5-C6 -111° | 0.078 |

CSc1nc(N(C)C)c[nH]1:

| conformer | shape | energy above the lowest (eV) |
| --- | --- | --- |
| 1 | C1-S2-C3-N4 2°; N4-C5-N6-C7 40° | 0.000 |
| 2 | C1-S2-C3-N4 17°; N4-C5-N6-C7 -172° | 0.007 |

CC(C)C[C@H](O)CCO:

| conformer | shape | energy above the lowest (eV) |
| --- | --- | --- |
| 1 | C1-C2-C4-C5 -61°; C2-C4-C5-O6 -54°; C4-C5-O6-H20 -165°; C4-C5-C7-C8 -169°; C5-C7-C8-O9 -62°; hydrogen bond O6-H···O9 1.96 Å | 0.000 |
| 2 | C1-C2-C4-C5 -179°; C2-C4-C5-O6 -177°; C4-C5-O6-H20 -79°; C4-C5-C7-C8 52°; C5-C7-C8-O9 58°; hydrogen bond O6-H···O9 2.00 Å | 0.066 |
| 3 | C1-C2-C4-C5 -172°; C2-C4-C5-O6 -75°; C4-C5-O6-H20 -79°; C4-C5-C7-C8 52°; C5-C7-C8-O9 57°; hydrogen bond O6-H···O9 1.98 Å | 0.099 |
| 4 | C1-C2-C4-C5 -60°; C2-C4-C5-O6 -142°; C4-C5-O6-H20 -168°; C4-C5-C7-C8 -167°; C5-C7-C8-O9 -61°; hydrogen bond O6-H···O9 1.97 Å | 0.100 |
| 5 | C1-C2-C4-C5 -60°; C2-C4-C5-O6 -146°; C4-C5-O6-H20 59°; C4-C5-C7-C8 -177°; C5-C7-C8-O9 -74°; hydrogen bond O9-H···O6 1.98 Å | 0.117 |

N#Cc1nc(C(=O)O)co1:

| conformer | shape | energy above the lowest (eV) |
| --- | --- | --- |
| 1 | N4-C5-C6-O7 -180°; C5-C6-O8-H11 180° | 0.000 |
| 2 | N4-C5-C6-O7 -180°; C5-C6-O8-H11 0°; hydrogen bond O8-H···N4 2.18 Å | 0.006 |
| 3 | N4-C5-C6-O7 1°; C5-C6-O8-H11 -180° | 0.022 |

CC(=O)[C@H]1CCC[C@H](C=O)C1:

| conformer | shape | energy above the lowest (eV) |
| --- | --- | --- |
| 1 | C1-C2-C4-C5 154°; C7-C8-C9-O10 -132°; C2 on C4 equatorial; C9 on C8 axial | 0.000 |
| 2 | C1-C2-C4-C5 50°; C7-C8-C9-O10 -1°; C2 on C4 axial; C9 on C8 equatorial | 0.011 |
| 3 | C1-C2-C4-C5 84°; C7-C8-C9-O10 6°; C2 on C4 equatorial; C9 on C8 axial | 0.020 |
| 4 | C1-C2-C4-C5 77°; C7-C8-C9-O10 -123°; C2 on C4 axial; C9 on C8 equatorial | 0.035 |